Geometry and vibrations of CO[C@@H]1C[C@H](NC(=O)c2ccccc2C#N)C[C@H]1C(F)F, C15H16F2N2O2 (calculated, isolated molecules, Å, at the energy minimum)

Frequencies (harmonic, cm-1): 30, 36, 48, 62, 74, 85, 109, 125, 137, 151, 165, 187, 200, 209, 254, 264, 301, 364, 369, 385, 388, 407, 442, 476, 487, 522, 548, 564, 590, 602, 660, 673, 718, 729, 759, 773, 789, 806, 851, 871, 881, 903, 936, 966, 974, 982, 992, 1003, 1013, 1058, 1066, 1094, 1111, 1115, 1133, 1142, 1175, 1177, 1181, 1189, 1195, 1213, 1228, 1247, 1263, 1283, 1297, 1312, 1320, 1328, 1335, 1349, 1385, 1391, 1393, 1414, 1422, 1475, 1479, 1483, 1498, 1503, 1511, 1517, 1569, 1614, 1647, 1725, 2275, 3007, 3019, 3068, 3072, 3077, 3083, 3092, 3124, 3132, 3135, 3147, 3193, 3203, 3213, 3218, 3576
Zero-point energy: 184.9 kcal/mol
Entropy at 298.15 K (vibrations below 60 cm^-1 counted as 60): 597.4 J/(mol K)
Rotational constants (GHz): 0.620, 0.180, 0.166

37
C15H16F2N2O2
H -0.631 -2.119 0.449
C 0.298 -0.369 -2.158
H 2.837 4.098 -3.421
H -0.286 0.726 0.002
H -1.928 -3.527 1.996
C -0.891 0.377 2.461
C -0.628 -1.844 1.504
C 2.324 2.754 -1.837
H 2.873 3.287 -1.075
H -0.862 0.140 3.524
N 0.560 0.798 0.548
H -3.342 -0.466 -1.074
C -1.666 -0.712 1.730
C -3.023 -0.999 -0.183
H 0.436 0.726 -4.524
C 0.960 0.872 -2.450
C 2.307 3.196 -3.152
H 1.607 2.817 -5.150
N -0.239 -1.376 -1.960
F -1.060 -2.786 3.621
O 2.778 1.267 0.582
C 0.521 0.260 1.900
H 1.272 0.787 2.482
C -0.978 -3.078 2.287
C 0.742 -1.255 1.903
H -3.894 -1.215 0.443
C 1.618 2.477 -4.125
O -2.122 -0.154 0.505
H -2.534 -1.059 2.302
H 1.541 -1.556 1.230
C 1.636 1.602 -1.463
H 1.008 -1.574 2.911
C 1.717 1.193 -0.019
H -1.346 1.356 2.324
H -2.550 -1.934 -0.489
C 0.954 1.311 -3.779
F -0.011 -4.021 2.154